Deprotonation enthalpies (computed, isolated molecules, 298.15 K, ±2 kJ/mol):

OCNC(=S)NF

ion formed: atom; deprotonation enthalpy (kJ/mol)
OCNC(=S)[N-]F: N; 1357.2
OC[N-]C(=S)NF: N; 1399.4

CN(C)C1(O)CCC(NN)C1

CN(C)C1([O-])CCC(NN)C1: O; 1512.3
CN(C)C1(O)CCC(N[NH-])C1: N; 1602.5

CC(=O)c1cccc(C(=O)OCO)c1

[CH2-]C(=O)c1cccc(C(=O)OCO)c1: C; 1492.0

C#CC1CC(CO)OC1=O

C#C[C-]1CC(CO)OC1=O: C; 1445.3
C#CC1CC(C[O-])OC1=O: O; 1496.7
[C-]#CC1CC(CO)OC1=O: C; 1535.9